Calculated conformers (gas phase, atoms numbered as in the SMILES, hydrogens last, from a machine-learned potential, ±0.4 kJ/mol)

O=C(/C=C\[C@H](O)OC(F)(F)F)CO

conformer,shape,energy above the lowest (kJ/mol)
1,O1-C2-C3-C4 -22°; C3-C4-C5-O6 55°; C4-C5-O6-H17 -55°; C4-C5-O7-C8 -147°; C5-O7-C8-F9 64°; hydrogen bond O6-H···O1 1.79 Å; hydrogen bond O13-H···O1 2.04 Å,0.00
2,O1-C2-C3-C4 9°; C3-C4-C5-O6 -102°; C4-C5-O6-H17 168°; C4-C5-O7-C8 -151°; C5-O7-C8-F9 -173°; hydrogen bond O13-H···O1 2.03 Å,1.90
3,O1-C2-C3-C4 8°; C3-C4-C5-O6 -119°; C4-C5-O6-H17 169°; C4-C5-O7-C8 -152°; C5-O7-C8-F9 -53°; hydrogen bond O13-H···O1 2.03 Å,1.96
4,O1-C2-C3-C4 -1°; C3-C4-C5-O6 -129°; C4-C5-O6-H17 171°; C4-C5-O7-C8 -151°; C5-O7-C8-F9 -172°; hydrogen bond O13-H···O1 2.03 Å,2.10

O=C(/C=C/[C@H](O)Oc1ccccc1)[C@H]1CO1

conformer,shape,energy above the lowest (kJ/mol)
1,O1-C2-C3-C4 -5°; C3-C4-C5-O6 -15°; C4-C5-O6-H20 -58°; C4-C5-O7-C8 -160°; C5-O7-C8-C9 -16°,0.00
2,O1-C2-C3-C4 -6°; C3-C4-C5-O6 -112°; C4-C5-O6-H20 -58°; C4-C5-O7-C8 -162°; C5-O7-C8-C9 167°,2.59
3,O1-C2-C3-C4 -172°; C3-C4-C5-O6 128°; C4-C5-O6-H20 -59°; C4-C5-O7-C8 -162°; C5-O7-C8-C9 -14°,11.61
4,O1-C2-C3-C4 -170°; C3-C4-C5-O6 -15°; C4-C5-O6-H20 -60°; C4-C5-O7-C8 -161°; C5-O7-C8-C9 167°,12.25
5,O1-C2-C3-C4 -177°; C3-C4-C5-O6 -110°; C4-C5-O6-H20 -55°; C4-C5-O7-C8 -162°; C5-O7-C8-C9 164°,13.82

O=C(/C=C/[C@H](O)Oc1ccccc1)[C@@H]1CO1

conformer,shape,energy above the lowest (kJ/mol)
1,O1-C2-C3-C4 6°; C3-C4-C5-O6 128°; C4-C5-O6-H20 -55°; C4-C5-O7-C8 -162°; C5-O7-C8-C9 -13°,0.00
2,O1-C2-C3-C4 174°; C3-C4-C5-O6 125°; C4-C5-O6-H20 -54°; C4-C5-O7-C8 -161°; C5-O7-C8-C9 -18°,12.11
3,O1-C2-C3-C4 174°; C3-C4-C5-O6 -110°; C4-C5-O6-H20 -61°; C4-C5-O7-C8 -162°; C5-O7-C8-C9 -14°,16.21
4,O1-C2-C3-C4 172°; C3-C4-C5-O6 -17°; C4-C5-O6-H20 172°; C4-C5-O7-C8 49°; C5-O7-C8-C9 -152°,17.24

O=C(/C=C/[C@H](O)Oc1ccccc1)CO

conformer,shape,energy above the lowest (kJ/mol)
1,O1-C2-C3-C4 4°; C3-C4-C5-O6 -13°; C4-C5-O6-H19 -65°; C4-C5-O7-C8 -161°; C5-O7-C8-C9 169°; hydrogen bond O15-H···O1 2.03 Å,0.00
2,O1-C2-C3-C4 -2°; C3-C4-C5-O6 -111°; C4-C5-O6-H19 -58°; C4-C5-O7-C8 -162°; C5-O7-C8-C9 -15°; hydrogen bond O15-H···O1 2.03 Å,2.45
3,O1-C2-C3-C4 180°; C3-C4-C5-O6 -110°; C4-C5-O6-H19 -61°; C4-C5-O7-C8 -161°; C5-O7-C8-C9 -15°; hydrogen bond O15-H···O1 2.00 Å,3.24
4,O1-C2-C3-C4 0°; C3-C4-C5-O6 118°; C4-C5-O6-H19 -55°; C4-C5-O7-C8 -88°; C5-O7-C8-C9 -164°; hydrogen bond O15-H···O1 2.03 Å,6.53
5,O1-C2-C3-C4 -179°; C3-C4-C5-O6 -121°; C4-C5-O6-H19 -178°; C4-C5-O7-C8 -170°; C5-O7-C8-C9 -174°; hydrogen bond O15-H···O1 2.00 Å,7.74